# Computed enthalpies of isomers (isolated molecules, 298.15 K)

## C6H7NO4S (±0.2 kcal/mol)

| isomer | enthalpy above the lowest of these (kcal/mol) |
| --- | --- |
| C#C/C=N\OC(=O)CS(C)(=O)=O | 0.0 |
| C#C/C=N/OC(=O)CS(C)(=O)=O | 0.3 |

## C10H18N2OSi (±0.6 kcal/mol)

| isomer | enthalpy above the lowest of these (kcal/mol) |
| --- | --- |
| COc1ncccc1N(C)[Si](C)(C)C | 0.0 |
| C[Si](C)(C)c1cc(CCO)c(N)cn1 | 2.4 |
| C[Si](C)(C)[C@](N)(O)Cc1ccncc1 | 4.4 |
| C=C(n1ccc(CCO)n1)[Si](C)(C)C | 25.9 |
| COc1cccc([Si](C)(C)C)c1NN | 34.4 |

## C13H17BN6O3 (±0.3 kcal/mol)

| isomer | enthalpy above the lowest of these (kcal/mol) |
| --- | --- |
| CN[C@H]1C[C@]1(C)C(=O)n1nnnc1Cc1ccc(B(O)O)nc1 | 0.0 |
| CN[C@H]1C[C@@]1(C)C(=O)n1nnnc1Cc1ccc(B(O)O)nc1 | 2.8 |